Calculated isomers (isolated molecules, 298.15 K)

C16H21BrN2O2 (±4 kJ/mol)

isomer	ΔH relative to the lowest isomer listed (kJ/mol)
O=C(c1cccnc1)[C@H](Br)[C@H](O)[C@H]1CC[C@@H]2NCC[C@H]2C1	86.8
Cc1ccnc(OC(=O)[C@H]2CCC[C@]3(Br)CNC[C@H]23)c1C	0.0

C19H32N4 (±1.4 kJ/mol)

isomer	ΔH relative to the lowest isomer listed (kJ/mol)
CN1C[C@]2(C(C)(C)C)CCNC[C@H]2C[C@H]1CNc1ccncc1	33.3
CN1C[C@]2(C(C)(C)C)CCNC[C@@H]2C[C@@H]1CNc1ccncc1	30.4
CN1C[C@]2(C(C)(C)C)CCNC[C@H]2C[C@@H]1CNc1ccncc1	53.1
CN1C[C@]2(C(C)(C)C)CCNC[C@@H]2C[C@H]1CNc1ccncc1	0.0

C11H14O2S2 (±1 kJ/mol)

isomer	ΔH relative to the lowest isomer listed (kJ/mol)
CSC/C=C/c1cccc(S(C)(=O)=O)c1	0.0
CSC/C=C\c1cccc(S(C)(=O)=O)c1	8.1

C9H15NS (±2 kJ/mol)

isomer	ΔH relative to the lowest isomer listed (kJ/mol)
C1CC[C@]23N[C@H]2SCC[C@H]3C1	61.3
CC(C)(C)c1cscc1CN	17.4
CSCC(C)(C)c1cc[nH]c1	15.0
CSc1ccc(C(C)(C)C)[nH]1	0.0
CS[C@@H]1C=C[C@@H](N(C)C)C=C1	140.5
C1CC[C@]23NCS[C@H]2C[C@@H]3C1	58.1
CC(C)c1cscc1N(C)C	57.5
C1CC[C@H]2[C@@H]3NCS[C@]23CC1	95.4